## Conformers, calculated (isolated molecules, atoms numbered as in the SMILES, hydrogens last, machine-learned potential, ±0.1 kcal/mol)

### O=C(O[C@H]1C[C@H]2CCCC[C@H]2CN1)c1nccnn1

conformer: shape | ΔE (kcal/mol)
1: O1-C2-O3-C4 -6°; C2-O3-C4-C5 161°; O1-C2-C14-N15 4° | 0.00
2: O1-C2-O3-C4 -6°; C2-O3-C4-C5 162°; O1-C2-C14-N15 146° | 0.24
3: O1-C2-O3-C4 3°; C2-O3-C4-C5 80°; O1-C2-C14-N15 41° | 0.52
4: O1-C2-O3-C4 3°; C2-O3-C4-C5 170°; O1-C2-C14-N15 28° | 1.21
5: O1-C2-O3-C4 -5°; C2-O3-C4-C5 149°; O1-C2-C14-N15 18° | 2.98

### O=C(O[C@H]1C[C@@H]2CCCC[C@H]2CN1)c1nccnn1

1: O1-C2-O3-C4 3°; C2-O3-C4-C5 168°; O1-C2-C14-N15 0° | 0.00
2: O1-C2-O3-C4 3°; C2-O3-C4-C5 78°; O1-C2-C14-N15 37° | 0.45
3: O1-C2-O3-C4 0°; C2-O3-C4-C5 -70°; O1-C2-C14-N15 -22°; hydrogen bond N13-H···O1 2.24 Å | 0.73
4: O1-C2-O3-C4 0°; C2-O3-C4-C5 78°; O1-C2-C14-N15 -175° | 1.24
5: O1-C2-O3-C4 0°; C2-O3-C4-C5 83°; O1-C2-C14-N15 166° | 1.49

### O=C(O[C@H]1C[C@@H]2CCCC[C@@H]2CN1)c1nccnn1

1: O1-C2-O3-C4 2°; C2-O3-C4-C5 169°; O1-C2-C14-N15 -1°; O3 on C4 equatorial; C7 on C6 axial; C10 on C11 equatorial; C5 on C6 equatorial; C12 on C11 axial | 0.00
2: O1-C2-O3-C4 2°; C2-O3-C4-C5 169°; O1-C2-C14-N15 177°; O3 on C4 equatorial; C7 on C6 axial; C10 on C11 equatorial; C5 on C6 equatorial; C12 on C11 axial | 0.34
3: O1-C2-O3-C4 0°; C2-O3-C4-C5 81°; O1-C2-C14-N15 12°; O3 on C4 equatorial; C7 on C6 axial; C10 on C11 equatorial; C5 on C6 equatorial; C12 on C11 axial | 1.69
4: O1-C2-O3-C4 -1°; C2-O3-C4-C5 83°; O1-C2-C14-N15 179°; O3 on C4 equatorial; C7 on C6 axial; C10 on C11 equatorial; C5 on C6 equatorial; C12 on C11 axial | 1.98